Calculated forces (±0.009 eV/Å), one bond to hydrogen stretched or pressed. Atoms in the order of the SMILES, hydrogens last

| molecule | bond | relaxed length (Å) | length (Å) | force on H, away from its neighbour (eV/Å) | energy above the relaxed shape (eV) |
| --- | --- | --- | --- | --- | --- |
| C=C[C@H](N/C=C/C1CC1)c1ccccc1 | C11–H28 | 1.082 | 1.298 | -4.107 | 0.541 |